# Computed electron affinities of radicals (gas phase, 298.15 K, from a machine-learned potential, ±0.02 eV)

radical: anion, electron affinity (eV)
COC(=O)[CH]N(C)C(=O)CN: COC(=O)[CH-]N(C)C(=O)CN, 2.087
[NH]c1ccc(C2CN2C(=O)O)cc1: [NH-]c1ccc(C2CN2C(=O)O)cc1, 2.008
Nc1ccc(C2CN2C([O])=O)cc1: Nc1ccc(C2CN2C(=O)[O-])cc1, 3.601
[CH2]C(=O)OCC(=N)OC: [CH2-]C(=O)OCC(=N)OC, 2.103
CC([NH])C(F)(F)F: CC([NH-])C(F)(F)F, 1.447